Calculated conformers of CSc1cccc(C(=O)CCO)c1 (isolated molecules, atoms numbered as in the SMILES, hydrogens last, ±0.4 kJ/mol)

| conformer | shape | ΔE (kJ/mol) |
| --- | --- | --- |
| 1 | C1-S2-C3-C4 177°; C6-C7-C8-O9 -178°; C7-C8-C10-C11 178°; C8-C10-C11-O12 64°; C10-C11-O12-H24 -67°; hydrogen bond O12-H···O9 2.15 Å | 0.00 |
| 2 | C1-S2-C3-C4 0°; C6-C7-C8-O9 1°; C7-C8-C10-C11 -178°; C8-C10-C11-O12 -63°; C10-C11-O12-H24 67°; hydrogen bond O12-H···O9 2.14 Å | 2.57 |
| 3 | C1-S2-C3-C4 -1°; C6-C7-C8-O9 179°; C7-C8-C10-C11 -179°; C8-C10-C11-O12 -64°; C10-C11-O12-H24 68°; hydrogen bond O12-H···O9 2.16 Å | 3.13 |
| 4 | C1-S2-C3-C4 -109°; C6-C7-C8-O9 5°; C7-C8-C10-C11 178°; C8-C10-C11-O12 64°; C10-C11-O12-H24 -68°; hydrogen bond O12-H···O9 2.17 Å | 6.97 |
| 5 | C1-S2-C3-C4 -98°; C6-C7-C8-O9 2°; C7-C8-C10-C11 -178°; C8-C10-C11-O12 -64°; C10-C11-O12-H24 67°; hydrogen bond O12-H···O9 2.15 Å | 7.47 |